Bonds broken and formed, computed (isolated molecules, 298.15 K, bond dissociation enthalpies in kcal/mol, ±0.6 kcal/mol)

CC(C)(C)c1nc2ccc([N+](=O)[O-])cc2[nH]1 + [H][H] -> O=[N+]([O-])c1ccc2nc[nH]c2c1 + CC(C)C: ΔH -1.4 kcal/mol
  broken: C-C in CC(C)(C)c1nc2ccc([N+](=O)[O-])cc2[nH]1 107.7, H-H in [H][H] 104.1
  formed: C-H in O=[N+]([O-])c1ccc2nc[nH]c2c1 116.4, C-H in CC(C)C 96.8

CC(C)c1ccc2nc(C3CC3)[nH]c2c1 + BrBr -> BrC1CC1 + CC(C)c1ccc2nc(Br)[nH]c2c1: ΔH 4.6 kcal/mol
  broken: C-C in CC(C)c1ccc2nc(C3CC3)[nH]c2c1 119.6, Br-Br in BrBr 46.0
  formed: C-Br in BrC1CC1 77.5, C-Br in CC(C)c1ccc2nc(Br)[nH]c2c1 83.5

CC(C)c1ccc2nc(O)[nH]c2c1 + [H][H] -> CCC + Oc1nc2ccccc2[nH]1: ΔH -6.6 kcal/mol
  broken: C-C in CC(C)c1ccc2nc(O)[nH]c2c1 100.9, H-H in [H][H] 104.1
  formed: C-H in CCC 98.4, C-H in Oc1nc2ccccc2[nH]1 113.2

CC(C)c1ccc2nc(S(C)(=O)=O)[nH]c2c1 + BrBr -> CBr + CC(Br)c1ccc2nc(S(C)(=O)=O)[nH]c2c1: ΔH -6.1 kcal/mol
  broken: C-C in CC(C)c1ccc2nc(S(C)(=O)=O)[nH]c2c1 76.5, Br-Br in BrBr 46.0
  formed: C-Br in CBr 70.2, C-Br in CC(Br)c1ccc2nc(S(C)(=O)=O)[nH]c2c1 58.4

CC(C)c1nc2ccc(C#N)cc2[nH]1 + F -> CC(C)c1nc2ccc(F)cc2[nH]1 + C#N: ΔH 18.9 kcal/mol
  broken: C-C in CC(C)c1nc2ccc(C#N)cc2[nH]1 135.1, F-H in F 136.3
  formed: C-F in CC(C)c1nc2ccc(F)cc2[nH]1 126.2, C-H in C#N 126.3